## Computed conformers (isolated molecules, atoms numbered as in the SMILES, hydrogens last, from a machine-learned potential, ±0.4 kJ/mol)

### CO[C@@]1(OC(F)(F)F)C[C@@H](SCC2(F)CC2)CC[C@H]1CCO

conformer	shape	ΔE (kJ/mol)
1	C1-O2-C3-O4 -74°; O2-C3-O4-C5 -41°; C3-O4-C5-F6 -167°; C9-C10-S11-C12 45°; C10-S11-C12-C13 68°; O2 on C3 equatorial; O4 on C3 axial; S11 on C10 equatorial; C20 on C19 axial	0.0
2	C1-O2-C3-O4 -62°; O2-C3-O4-C5 -63°; C3-O4-C5-F6 53°; C9-C10-S11-C12 -162°; C10-S11-C12-C13 89°	13.6
3	C1-O2-C3-O4 -59°; O2-C3-O4-C5 -70°; C3-O4-C5-F6 33°; C9-C10-S11-C12 -53°; C10-S11-C12-C13 -65°	21.3
4	C1-O2-C3-O4 -58°; O2-C3-O4-C5 -70°; C3-O4-C5-F6 -88°; C9-C10-S11-C12 -51°; C10-S11-C12-C13 -67°	21.9
5	C1-O2-C3-O4 -95°; O2-C3-O4-C5 55°; C3-O4-C5-F6 -71°; C9-C10-S11-C12 -55°; C10-S11-C12-C13 -67°	24.1

### CO[C@@]1(OC(F)(F)F)C[C@H](SCC2(F)CC2)CC[C@H]1CCO

conformer	shape	ΔE (kJ/mol)
1	C1-O2-C3-O4 -68°; O2-C3-O4-C5 158°; C3-O4-C5-F6 -74°; C9-C10-S11-C12 -42°; C10-S11-C12-C13 -69°; O2 on C3 axial; O4 on C3 equatorial; S11 on C10 equatorial; C20 on C19 equatorial	0.0
2	C1-O2-C3-O4 -68°; O2-C3-O4-C5 158°; C3-O4-C5-F6 167°; C9-C10-S11-C12 -66°; C10-S11-C12-C13 -109°; O2 on C3 axial; O4 on C3 equatorial; S11 on C10 equatorial; C20 on C19 equatorial	3.0
3	C1-O2-C3-O4 -67°; O2-C3-O4-C5 160°; C3-O4-C5-F6 169°; C9-C10-S11-C12 -67°; C10-S11-C12-C13 173°; O2 on C3 axial; O4 on C3 equatorial; S11 on C10 equatorial; C20 on C19 equatorial	4.2
4	C1-O2-C3-O4 56°; O2-C3-O4-C5 71°; C3-O4-C5-F6 76°; C9-C10-S11-C12 138°; C10-S11-C12-C13 69°; O2 on C3 axial; O4 on C3 equatorial; S11 on C10 equatorial; C20 on C19 equatorial	5.9
5	C1-O2-C3-O4 60°; O2-C3-O4-C5 151°; C3-O4-C5-F6 169°; C9-C10-S11-C12 67°; C10-S11-C12-C13 64°; O2 on C3 axial; O4 on C3 equatorial; S11 on C10 equatorial; C20 on C19 equatorial	7.8

### O=Cc1ccc2c(c1S(=O)(=O)c1ncn[nH]1)CCCC2

conformer	shape	ΔE (kJ/mol)
1	O1-C2-C3-C4 -127°; C7-C8-S9-O10 -161°; C8-S9-C12-N13 -99°; hydrogen bond N16-H···O1 1.97 Å	0.0
2	O1-C2-C3-C4 31°; C7-C8-S9-O10 -160°; C8-S9-C12-N13 57°	2.9
3	O1-C2-C3-C4 94°; C7-C8-S9-O10 32°; C8-S9-C12-N13 102°; hydrogen bond N16-H···O1 2.01 Å	5.6
4	O1-C2-C3-C4 32°; C7-C8-S9-O10 -166°; C8-S9-C12-N13 -50°	7.7

### CCC(C)(C)c1scnc1O

conformer	shape	ΔE (kJ/mol)
1	C1-C2-C3-C4 63°; C2-C3-C6-S7 122°; N9-C10-O11-H24 1°	0.0
2	C1-C2-C3-C4 59°; C2-C3-C6-S7 114°; N9-C10-O11-H24 -1°	4.4
3	C1-C2-C3-C4 179°; C2-C3-C6-S7 58°; N9-C10-O11-H24 0°	4.8
4	C1-C2-C3-C4 -61°; C2-C3-C6-S7 0°; N9-C10-O11-H24 0°	4.9
5	C1-C2-C3-C4 60°; C2-C3-C6-S7 -180°; N9-C10-O11-H24 0°	12.5